Distorted molecules: calculated positions (Å) and forces (meV/Å, ±9); atoms in the order of the SMILES, hydrogens last

O=C(O)[C@H]1C=C[C@@H](c2ccc(Cl)cc2)C=C1

Energy above the relaxed shape: 630 meV

O1: at (-2.091, -0.925, -2.030); force (817, -2906, 651)
C2: at (-1.764, -2.062, -1.624); force (-1084, 3521, -113)
O3: at (-2.657, -3.033, -1.438); force (1973, -1153, 470)
C4: at (-0.406, -2.421, -1.091); force (-334, -684, 398)
C5: at (0.650, -1.604, -1.723); force (1123, 842, -6)
C6: at (1.427, -0.751, -1.031); force (-53, -56, -1023)
C7: at (1.276, -0.458, 0.416); force (79, -13, 288)
C8: at (0.813, 0.971, 0.646); force (613, 936, 937)
C9: at (-0.351, 1.472, 0.021); force (2127, -4697, -594)
C10: at (-0.795, 2.657, 0.268); force (-2387, 6354, 593)
C11: at (-0.096, 3.542, 1.132); force (330, -6, 493)
Cl12: at (-0.678, 5.177, 1.436); force (69, -711, -277)
C13: at (1.062, 3.136, 1.789); force (-216, -841, -493)
C14: at (1.517, 1.816, 1.539); force (-583, -368, -534)
C15: at (0.311, -1.415, 1.055); force (311, -290, 1344)
C16: at (-0.428, -2.336, 0.444); force (1001, 1414, -2012)
H17: at (-3.482, -2.719, -1.713); force (-2063, 870, -686)
H18: at (-0.277, -3.463, -1.367); force (158, -329, 2)
H19: at (0.825, -1.712, -2.800); force (-204, -16, 464)
H20: at (2.186, -0.163, -1.554); force (-228, -261, 74)
H21: at (2.273, -0.539, 0.907); force (-588, -113, -189)
H22: at (-0.852, 0.830, -0.675); force (-306, -279, -288)
H23: at (-1.690, 3.106, -0.241); force (896, -751, 543)
H24: at (1.603, 3.776, 2.473); force (-152, 60, -124)
H25: at (2.410, 1.428, 2.044); force (-363, 261, -209)
H26: at (0.289, -1.391, 2.153); force (-76, 101, -441)
H27: at (-1.066, -2.982, 0.958); force (-863, -885, 733)

CO/N=C\C=C\[Si](C)(C)C

Energy above the relaxed shape: 1322 meV

C1: at (0.739, 3.743, -2.972); force (-2071, 2919, -1798)
O2: at (0.415, 2.816, -2.051); force (402, -3926, 736)
N3: at (0.129, 3.311, -0.849); force (-453, 1415, 2626)
C4: at (-0.079, 2.449, 0.129); force (328, 1827, -3034)
C5: at (-0.038, 1.053, -0.060); force (-534, -1070, 4509)
C6: at (-0.243, 0.276, 1.072); force (948, -2538, -5418)
Si7: at (-0.208, -1.633, 0.919); force (1586, 540, 1189)
C8: at (0.264, -2.222, -0.763); force (520, 3369, -1061)
C9: at (-1.811, -2.314, 1.386); force (-4352, 94, 1034)
C10: at (1.054, -2.297, 2.201); force (-2120, -1053, -82)
H11: at (1.525, 4.426, -2.725); force (658, 146, 550)
H12: at (-0.193, 4.364, -3.133); force (996, -208, -110)
H13: at (0.956, 3.283, -3.923); force (131, -527, 37)
H14: at (-0.336, 2.906, 1.068); force (20, 25, 114)
H15: at (0.255, 0.637, -0.952); force (410, -733, -1986)
H16: at (-0.478, 0.723, 1.931); force (-877, 1815, 3316)
H17: at (-0.428, -1.790, -1.511); force (43, -373, 292)
H18: at (0.263, -3.248, -0.854); force (34, -2238, -149)
H19: at (1.251, -1.807, -1.093); force (-559, -521, 454)
H20: at (-1.934, -3.452, 1.396); force (346, 1609, 125)
H21: at (-2.690, -1.911, 0.726); force (1649, -791, 653)
H22: at (-2.209, -1.868, 2.407); force (1126, -1143, -1583)
H23: at (0.775, -1.953, 3.198); force (21, 40, -14)
H24: at (1.001, -3.423, 2.230); force (257, 1059, -129)
H25: at (2.021, -1.956, 1.987); force (1489, 264, -273)

CS(=O)(=O)[C@@H]1CC[C@H]1C(=O)O

Energy above the relaxed shape: 3304 meV

C1: at (-2.170, 0.819, 1.251); force (409, -681, 2081)
S2: at (-1.638, -0.683, 0.463); force (-8938, -2158, 1380)
O3: at (-1.296, -1.638, 1.491); force (1199, 475, -475)
O4: at (-2.908, -1.106, -0.322); force (4510, 1471, 1265)
C5: at (-0.375, -0.233, -0.496); force (641, -1643, -3144)
C6: at (0.114, -1.472, -1.389); force (1124, -508, 1569)
C7: at (1.507, -0.905, -1.101); force (3530, 1819, -2806)
C8: at (1.013, -0.081, 0.025); force (-1259, 560, 3488)
C9: at (1.285, 1.272, 0.431); force (3169, 7433, -3851)
O10: at (0.606, 2.337, 0.290); force (2235, -4693, 1539)
O11: at (2.860, 1.467, 0.497); force (-4174, -3238, 408)
H12: at (-1.323, 1.127, 1.927); force (-824, 325, -991)
H13: at (-3.017, 0.561, 1.956); force (891, -68, -1069)
H14: at (-2.520, 1.504, 0.499); force (275, 468, -68)
H15: at (-0.667, 0.538, -1.163); force (-344, 1016, -283)
H16: at (-0.036, -2.387, -0.763); force (15, 543, -838)
H17: at (-0.088, -1.634, -2.447); force (-670, 356, 395)
H18: at (2.048, -0.266, -1.967); force (-2039, -790, 1554)
H19: at (2.399, -1.426, -0.869); force (307, -1656, 512)
H20: at (1.153, -0.434, 1.079); force (-256, -1561, -793)
H21: at (2.908, 2.388, 0.509); force (196, 2531, 126)

Fc1ccc(-c2cc(C3CCC3)n[nH]2)cc1

Energy above the relaxed shape: 550 meV

F1: at (2.338, 1.061, 5.683); force (0, 55, -18)
C2: at (1.923, 0.977, 4.410); force (-28, -886, 108)
C3: at (1.663, -0.271, 3.873); force (199, 610, 554)
C4: at (1.240, -0.351, 2.553); force (-196, -2593, -51)
C5: at (1.044, 0.677, 1.724); force (1547, 6522, 2998)
C6: at (0.619, 0.696, 0.396); force (-855, -1159, -1936)
C7: at (-0.194, -0.221, -0.238); force (-137, -1, -401)
C8: at (-0.272, 0.213, -1.582); force (-53, -24, -25)
C9: at (-1.026, -0.397, -2.704); force (-12, 16, -9)
C10: at (-2.543, -0.672, -2.536); force (-4, 3, 19)
C11: at (-2.353, -1.972, -3.346); force (-18, 10, -16)
C12: at (-0.852, -1.909, -2.996); force (18, -16, -6)
N13: at (0.449, 1.317, -1.768); force (-56, -52, 69)
N14: at (0.967, 1.594, -0.558); force (162, 152, 185)
C15: at (1.334, 2.045, 2.363); force (-345, -2449, -663)
C16: at (1.767, 2.141, 3.680); force (-275, 178, -940)
H17: at (1.800, -1.154, 4.478); force (-13, 20, -53)
H18: at (1.052, -1.318, 2.109); force (70, -372, 267)
H19: at (-0.690, -1.062, 0.216); force (30, 25, 0)
H20: at (-0.844, 0.188, -3.604); force (-6, -12, -1)
H21: at (-3.234, 0.080, -2.911); force (6, -3, 6)
H22: at (-2.778, -0.886, -1.493); force (4, -1, -18)
H23: at (-2.517, -1.799, -4.409); force (2, -4, 5)
H24: at (-2.914, -2.851, -3.039); force (6, 4, 0)
H25: at (-0.128, -2.194, -3.756); force (0, 3, 5)
H26: at (-0.638, -2.453, -2.077); force (-4, 1, 5)
H27: at (1.618, 2.353, -0.468); force (-3, -10, 2)
H28: at (1.173, 2.951, 1.796); force (-34, -54, -70)
H29: at (1.970, 3.095, 4.142); force (-7, 38, -13)